Conformers of FC(F)[C@H](Cl)CCc1ccc(C(F)(F)F)cc1 (calculated, gas phase, atoms numbered as in the SMILES, hydrogens last, ±0.4 kJ/mol)

{"conformer": "1", "shape": "F1-C2-C4-Cl5 -171°; C2-C4-C6-C7 -175°; C4-C6-C7-C8 57°; C6-C7-C8-C9 72°; C10-C11-C12-F13 150°", "delta_e_kj_per_mol": 0.00}
{"conformer": "2", "shape": "F1-C2-C4-Cl5 -64°; C2-C4-C6-C7 -178°; C4-C6-C7-C8 59°; C6-C7-C8-C9 -104°; C10-C11-C12-F13 -91°", "delta_e_kj_per_mol": 1.60}
{"conformer": "3", "shape": "F1-C2-C4-Cl5 -171°; C2-C4-C6-C7 -173°; C4-C6-C7-C8 176°; C6-C7-C8-C9 -92°; C10-C11-C12-F13 -88°", "delta_e_kj_per_mol": 4.66}
{"conformer": "4", "shape": "F1-C2-C4-Cl5 62°; C2-C4-C6-C7 -173°; C4-C6-C7-C8 59°; C6-C7-C8-C9 -101°; C10-C11-C12-F13 148°", "delta_e_kj_per_mol": 5.18}
{"conformer": "5", "shape": "F1-C2-C4-Cl5 63°; C2-C4-C6-C7 -174°; C4-C6-C7-C8 59°; C6-C7-C8-C9 -101°; C10-C11-C12-F13 -30°", "delta_e_kj_per_mol": 5.20}